Conformers (calculated, isolated molecules, atoms numbered as in the SMILES, hydrogens last, ±0.004 eV):

**CC(=O)N[C@@H]1CCN[C@H](NC(=O)N[C@@]2(P(C)C)CCCCS2)C1**

conformer  shape                                                                                                                              energy above the lowest (eV)
1          C1-C2-N4-C5 -178°; C2-N4-C5-C6 -79°; N8-C9-N10-C11 160°; C9-N10-C11-O12 14°; N10-C11-N13-C14 -180°                                 0.000
2          C1-C2-N4-C5 177°; C2-N4-C5-C6 -79°; N8-C9-N10-C11 61°; C9-N10-C11-O12 10°; N10-C11-N13-C14 -170°                                   0.161
3          C1-C2-N4-C5 178°; C2-N4-C5-C6 61°; N8-C9-N10-C11 76°; C9-N10-C11-O12 158°; N10-C11-N13-C14 -171°; hydrogen bond N13-H···N8 2.05 Å  0.187
4          C1-C2-N4-C5 -179°; C2-N4-C5-C6 63°; N8-C9-N10-C11 171°; C9-N10-C11-O12 150°; N10-C11-N13-C14 -169°                                 0.272
5          C1-C2-N4-C5 14°; C2-N4-C5-C6 -158°; N8-C9-N10-C11 163°; C9-N10-C11-O12 10°; N10-C11-N13-C14 -24°                                   0.336

**C[C@@H]1N[C@@H](NN)[C@@H](OC(=O)c2nnncc2C(F)F)CCS1**

conformer  shape                                                                                                                        energy above the lowest (eV)
1          N3-C4-N5-N6 -178°; C4-N5-N6-H30 -99°; C4-C7-O8-C9 -145°; C7-O8-C9-O10 2°; O8-C9-C11-N12 35°                                  0.000
2          N3-C4-N5-N6 -67°; C4-N5-N6-H30 161°; C4-C7-O8-C9 -102°; C7-O8-C9-O10 -9°; O8-C9-C11-N12 16°; hydrogen bond N6-H···N3 2.28 Å  0.019
3          N3-C4-N5-N6 -178°; C4-N5-N6-H30 144°; C4-C7-O8-C9 -134°; C7-O8-C9-O10 1°; O8-C9-C11-N12 -37°                                 0.038
4          N3-C4-N5-N6 -63°; C4-N5-N6-H30 76°; C4-C7-O8-C9 -90°; C7-O8-C9-O10 -8°; O8-C9-C11-N12 -20°; hydrogen bond N5-H···O10 2.30 Å  0.041
5          N3-C4-N5-N6 -67°; C4-N5-N6-H30 166°; C4-C7-O8-C9 -98°; C7-O8-C9-O10 -8°; O8-C9-C11-N12 76°                                   0.059

**C[C@@H]1N[C@@H](NN)[C@H](OC(=O)c2nnncc2C(F)F)CCS1**

conformer  shape                                                                                       energy above the lowest (eV)
1          N3-C4-N5-N6 -67°; C4-N5-N6-H30 -42°; C4-C7-O8-C9 156°; C7-O8-C9-O10 4°; O8-C9-C11-N12 34°   0.000
2          N3-C4-N5-N6 -65°; C4-N5-N6-H30 73°; C4-C7-O8-C9 144°; C7-O8-C9-O10 7°; O8-C9-C11-N12 31°    0.018
3          N3-C4-N5-N6 70°; C4-N5-N6-H30 -54°; C4-C7-O8-C9 115°; C7-O8-C9-O10 24°; O8-C9-C11-N12 20°   0.077
4          N3-C4-N5-N6 46°; C4-N5-N6-H30 -75°; C4-C7-O8-C9 83°; C7-O8-C9-O10 -154°; O8-C9-C11-N12 31°  0.146
5          N3-C4-N5-N6 -164°; C4-N5-N6-H30 96°; C4-C7-O8-C9 93°; C7-O8-C9-O10 4°; O8-C9-C11-N12 25°    0.147